# Computed conformers of C=C[C@@H](CO)Cc1ccc(N)cc1 (gas phase, atoms numbered as in the SMILES, hydrogens last, ±0.4 kJ/mol)

conformer  shape                                                                                      ΔE (kJ/mol)
1          C1-C2-C3-C4 -110°; C2-C3-C4-O5 66°; C3-C4-O5-H20 -52°; C2-C3-C6-C7 174°; C3-C6-C7-C8 96°   0.00
2          C1-C2-C3-C4 105°; C2-C3-C4-O5 -63°; C3-C4-O5-H20 50°; C2-C3-C6-C7 176°; C3-C6-C7-C8 109°   0.55
3          C1-C2-C3-C4 108°; C2-C3-C4-O5 -64°; C3-C4-O5-H20 51°; C2-C3-C6-C7 -60°; C3-C6-C7-C8 89°    2.64
4          C1-C2-C3-C4 118°; C2-C3-C4-O5 -179°; C3-C4-O5-H20 176°; C2-C3-C6-C7 -62°; C3-C6-C7-C8 90°  3.71
5          C1-C2-C3-C4 121°; C2-C3-C4-O5 65°; C3-C4-O5-H20 -176°; C2-C3-C6-C7 177°; C3-C6-C7-C8 99°   4.05